**Computed vibrations of C1CC[C@@H](C[C@@]23CCCC[C@H]2CCCN3)NCNC1, C16H31N3 (gas phase, harmonic)**

Vibrational wavenumbers, cm⁻¹: 12, 39, 68, 104, 132, 149, 173, 186, 217, 246, 268, 286, 307, 311, 316, 331, 342, 376, 409, 419, 433, 435, 474, 485, 506, 519, 544, 560, 581, 614, 684, 737, 746, 777, 810, 812, 836, 838, 848, 853, 861, 879, 888, 902, 923, 927, 942, 971, 997, 1003, 1007, 1019, 1031, 1054, 1066, 1081, 1087, 1095, 1111, 1126, 1138, 1145, 1157, 1162, 1170, 1186, 1196, 1206, 1212, 1221, 1230, 1238, 1265, 1277, 1287, 1292, 1300, 1306, 1314, 1319, 1334, 1338, 1351, 1363, 1370, 1376, 1378, 1382, 1386, 1387, 1389, 1393, 1403, 1407, 1413, 1420, 1440, 1474, 1479, 1484, 1485, 1488, 1488, 1491, 1496, 1499, 1501, 1506, 1506, 1510, 1513, 1522, 1526, 2928, 2938, 2945, 2958, 2960, 2989, 3012, 3018, 3023, 3024, 3028, 3030, 3030, 3032, 3034, 3052, 3060, 3060, 3062, 3069, 3069, 3071, 3074, 3081, 3087, 3105, 3123, 3131, 3513, 3552, 3582
Zero-point energy: 1229.2 kJ/mol
Entropy at 298.15 K (vibrations below 60 cm^-1 counted as 60): 548.1 J/(mol K)
Rotational constants (GHz): 0.610, 0.249, 0.222